## Electron affinities of radicals (computed, gas phase, 298.15 K, machine-learned potential, ±2 kJ/mol)

| radical | anion | electron affinity (kJ/mol) |
| --- | --- | --- |
| C=CC[CH]C(=O)OO | C=CC[CH-]C(=O)OO | 217 |
| C=CCCC(=O)O[O] | C=CCCC(=O)O[O-] | 243 |
| [CH2]C(=O)OCOC(=O)C(N)C=O | [CH2-]C(=O)OCOC(=O)C(N)C=O | 243 |
| CC(=O)OCOC(=O)[C](N)C=O | CC(=O)OCOC(=O)[C-](N)C=O | 216 |
| CC(=O)OCOC(=O)C([NH])C=O | CC(=O)OCOC(=O)C([NH-])C=O | 191 |
| [C]#Cc1cc(S)cc(C#Cc2ncncn2)c1 | [C-]#Cc1cc(S)cc(C#Cc2ncncn2)c1 | 350 |
| C#Cc1cc([S])cc(C#Cc2ncncn2)c1 | C#Cc1cc([S-])cc(C#Cc2ncncn2)c1 | 283 |
| C=Cc1cccc(C[NH])c1 | C=Cc1cccc(C[NH-])c1 | 103 |
| [C]#CCCOC=CN | [C-]#CCCOC=CN | 307 |
| C#CCCOC=C[NH] | C#CCCOC=C[NH-] | 105 |
| COC(=O)[C](CC(F)(F)F)OC(C)=O | COC(=O)[C-](CC(F)(F)F)OC(C)=O | 216 |
| [CH2]C(=O)OC(CC(F)(F)F)C(=O)OC | [CH2-]C(=O)OC(CC(F)(F)F)C(=O)OC | 226 |
| CP(C)C1(C(F)F)C[N]CC2CC21 | CP(C)C1(C(F)F)C[N-]CC2CC21 | 136 |
| [O]CCC1C=CC2=CC=CC21 | [O-]CCC1C=CC2=CC=CC21 | 204 |